## Reaction thermochemistry, calculated (gas phase, 298.15 K, from a machine-learned potential, ±3 kJ/mol)

reaction: type, ΔH (kJ/mol)
O=[N+]([O-])c1ccsc1COC(=S)Cc1ccc(F)cc1 + water (O) = Fc1ccc(CC(=S)OCc2cccs2)cc1 + nitric acid (O[N+](=O)[O-]): reverse of the nitration of the aromatic ring with nitric acid, 122.6
COC(=S)Cc1ccc(F)cc1 + 2-methylthiophene (Cc1cccs1) = Fc1ccc(CC(=S)OCc2cccs2)cc1 + methane (C): reverse of the exchange of groups with methane, -17.9
Fc1ccc(C(Cl)C(=S)OCc2cccs2)cc1 + hydrogen chloride (Cl) = Fc1ccc(CC(=S)OCc2cccs2)cc1 + chlorine (ClCl): reverse of the chlorination of a saturated carbon, 107.8
CC(=S)OCc1cccs1 + Cc1ccc(F)cc1 = Fc1ccc(CC(=S)OCc2cccs2)cc1 + methane (C): reverse of the exchange of groups with methane, -12.3
CCC#N + S=COCC1CO1 = N#CCC(=S)OCC1CO1 + methane (C): reverse of the exchange of groups with methane, -18.0
N#CCC(=S)OC(Cl)C1CO1 + hydrogen chloride (Cl) = N#CCC(=S)OCC1CO1 + chlorine (ClCl): reverse of the chlorination of a saturated carbon, 115.6
N#CCC(=S)OCC1OC1Cl + hydrogen chloride (Cl) = N#CCC(=S)OCC1CO1 + chlorine (ClCl): reverse of the chlorination of a saturated carbon, 125.6
NC(=O)CC(=S)OCC1CO1 = N#CCC(=S)OCC1CO1 + water (O): reverse of the addition of water to the C≡N bond, 88.5
N#CCC(=S)OCO + hydrogen chloride (Cl) = N#CCC(=S)OCCl + water (O): reverse of the exchange of chlorine for hydroxyl, 14.6
NC(=O)CC(=S)OCCl = N#CCC(=S)OCCl + water (O): reverse of the addition of water to the C≡N bond, 85.8
N#CC(Cl)C(=S)OCCl + hydrogen chloride (Cl) = N#CCC(=S)OCCl + chlorine (ClCl): reverse of the chlorination of a saturated carbon, 85.4
acetonitrile (CC#N) + CC(=S)OCCl = N#CCC(=S)OCCl + methane (C): reverse of the exchange of groups with methane, 14.6
CC(=S)OCB(O)O + CCC#N = N#CCCC(=S)OCB(O)O + methane (C): reverse of the exchange of groups with methane, -17.1
N#CCCC(=S)OC(Cl)B(O)O + hydrogen chloride (Cl) = N#CCCC(=S)OCB(O)O + chlorine (ClCl): reverse of the chlorination of a saturated carbon, 109.7
NC(=O)CCC(=S)OCB(O)O = N#CCCC(=S)OCB(O)O + water (O): reverse of the addition of water to the C≡N bond, 62.3
acetonitrile (CC#N) + CCC(=S)OCB(O)O = N#CCCC(=S)OCB(O)O + methane (C): reverse of the exchange of groups with methane, -15.5
N#CCC(Cl)C(=S)OCCc1ccccc1 + hydrogen chloride (Cl) = N#CCCC(=S)OCCc1ccccc1 + chlorine (ClCl): reverse of the chlorination of a saturated carbon, 109.9
N#CCCC(=S)OCCc1cccc([N+](=O)[O-])c1 + water (O) = N#CCCC(=S)OCCc1ccccc1 + nitric acid (O[N+](=O)[O-]): reverse of the nitration of the aromatic ring with nitric acid, 133.0
ethylbenzene (CCc1ccccc1) + COC(=S)CCC#N = N#CCCC(=S)OCCc1ccccc1 + methane (C): reverse of the exchange of groups with methane, -26.5
CC(=S)OCCc1ccccc1 + CCC#N = N#CCCC(=S)OCCc1ccccc1 + methane (C): reverse of the exchange of groups with methane, -9.6
NC(=O)CCC(=S)OCF = N#CCCC(=S)OCF + water (O): reverse of the addition of water to the C≡N bond, 83.6
CC(=S)OCF + CCC#N = N#CCCC(=S)OCF + methane (C): reverse of the exchange of groups with methane, -2.9
N#CCCC(=S)OC(F)Cl + hydrogen chloride (Cl) = N#CCCC(=S)OCF + chlorine (ClCl): reverse of the chlorination of a saturated carbon, 118.9
CCCC#N + FCOC=S = N#CCCC(=S)OCF + methane (C): reverse of the exchange of groups with methane, -28.6